Reaction enthalpies from bond strengths, calculated (gas phase, 298.15 K, bond dissociation enthalpies in kJ/mol, machine-learned potential, ±3 kJ/mol):

CC(=O)c1cc(-c2ccccc2)nc(C(C)C)n1 + ClCl → Clc1ccccc1 + CC(=O)c1cc(Cl)nc(C(C)C)n1; broken C-C in CC(=O)c1cc(-c2ccccc2)nc(C(C)C)n1 479.5, Cl-Cl in ClCl 242.0; formed C-Cl in Clc1ccccc1 405.4, C-Cl in CC(=O)c1cc(Cl)nc(C(C)C)n1 385.3; ΔH 721.5 - 790.7 = -69.2 kJ/mol

CC(=O)c1cc(C(N)=O)nc(S)n1 + ClCl → Cl + CC(=O)c1nc(S)nc(C(N)=O)c1Cl; broken H-C in CC(=O)c1cc(C(N)=O)nc(S)n1 499.8, Cl-Cl in ClCl 242.0; formed H-Cl in Cl 431.1, C-Cl in CC(=O)c1nc(S)nc(C(N)=O)c1Cl 381.8; ΔH 741.8 - 812.9 = -71.1 kJ/mol